Proton affinity by substituent, computed (gas phase, 298.15 K, ±0.7 kcal/mol)

| substituent | molecule | product | proton affinity (kcal/mol) |
| --- | --- | --- | --- |
| cyano | N#Cc1ccc2ccc(F)cc2n1 | N#Cc1ccc2ccc(F)cc2[nH+]1 | 212.0 |
| methylsulfonyl | CS(=O)(=O)c1ccc2ccc(F)cc2n1 | CS(=O)(=O)c1ccc2ccc(F)cc2[nH+]1 | 217.9 |
| hydroxy | Oc1ccc2ccc(F)cc2n1 | Oc1ccc2ccc(F)cc2[nH+]1 | 220.3 |
| mercapto | Fc1ccc2ccc(S)nc2c1 | Fc1ccc2ccc(S)[nH+]c2c1 | 222.2 |
| acetoxy | CC(=O)Oc1ccc2ccc(F)cc2n1 | CC(=O)Oc1ccc2ccc(F)cc2[nH+]1 | 227.2 |
| methoxycarbonyl | COC(=O)c1ccc2ccc(F)cc2n1 | COC(=O)c1ccc2ccc(F)cc2[nH+]1 | 227.5 |
| hydroxymethyl | OCc1ccc2ccc(F)cc2n1 | OCc1ccc2ccc(F)cc2[nH+]1 | 229.0 |
| cyclopropyl | Fc1ccc2ccc(C3CC3)nc2c1 | Fc1ccc2ccc(C3CC3)[nH+]c2c1 | 229.5 |
| isopropyl | CC(C)c1ccc2ccc(F)cc2n1 | CC(C)c1ccc2ccc(F)cc2[nH+]1 | 229.9 |
| phenyl | Fc1ccc2ccc(-c3ccccc3)nc2c1 | Fc1ccc2ccc(-c3ccccc3)[nH+]c2c1 | 230.5 |
| tert-butyl | CC(C)(C)c1ccc2ccc(F)cc2n1 | CC(C)(C)c1ccc2ccc(F)cc2[nH+]1 | 231.5 |
| benzyl | Fc1ccc2ccc(Cc3ccccc3)nc2c1 | Fc1ccc2ccc(Cc3ccccc3)[nH+]c2c1 | 233.3 |